(AgCl)4 clusters by shape (±0.017 eV), calculated

| shape | neighbours per atom | length × width × height (Å) | energy above the lowest (eV) |
| --- | --- | --- | --- |
| puckered ring | 2.0 | 4.4 × 4.4 × 1.7 | 0.00 |
| flat ring | 2.0 | 4.7 × 4.7 × 0.1 | 0.01 |
| cube | 3.0 | 3.0 × 3.0 × 3.0 | 0.87 |

Lowest (Å):
atom,x,y,z
Cl,-0.021,-2.801,0.133
Ag,0.204,-0.932,1.533
Cl,0.427,0.928,2.946
Ag,1.680,1.757,1.145
Cl,-0.392,0.489,-3.190
Cl,2.940,2.597,-0.647
Ag,1.272,1.538,-1.912
Ag,-0.203,-1.150,-1.523